Computed enthalpies of isomers of C6H11NO3 (gas phase, 298.15 K, ±0.8 kJ/mol):

| isomer | relative enthalpy (kJ/mol) |
| --- | --- |
| COC/C=C/OCC(N)=O | 4.7 |
| COC/C=C\OCC(N)=O | 0.0 |